## Bond lengths and angles (calculated, gas phase, atoms numbered as in the SMILES, hydrogens last)

### 2-vinylfuran (C=Cc1ccco1)

bond   length (Å)
C1=C2  1.337
C2-C3  1.444
C3:C4  1.363
C4:C5  1.429
C5:C6  1.355
C6:O7  1.359
O7:C3  1.363

angle     value (degrees)
C1-C2-C3  124.8
C2-C3-C4  131.8
C2-C3-O7  118.4
C4-C3-O7  109.8
C3-C4-C5  106.5
C4-C5-C6  105.9
C5-C6-O7  110.8
C6-O7-C3  107.0

### C=C(C)CC(=O)OC(=O)Cc1ccncc1

bond     length (Å)
C1=C2    1.333
C2-C3    1.498
C2-C4    1.512
C4-C5    1.506
C5=O6    1.198
C5-O7    1.370
O7-C8    1.391
C8=O9    1.192
C8-C10   1.509
C10-C11  1.506
C11:C12  1.392
C12:C13  1.389
C13:N14  1.336
N14:C15  1.334
C15:C16  1.390
C16:C11  1.391

angle        value (degrees)
C1-C2-C3     123.2
C1-C2-C4     120.8
C3-C2-C4     116.0
C2-C4-C5     110.5
C4-C5-O6     126.3
C4-C5-O7     109.8
O6-C5-O7     123.8
C5-O7-C8     122.6
O7-C8-O9     117.3
O7-C8-C10    118.2
O9-C8-C10    124.4
C8-C10-C11   114.7
C10-C11-C12  120.6
C10-C11-C16  122.0

### CC(=O)O[C@@H]1C[C@H]1O

bond   length (Å)
C1-C2  1.498
C2=O3  1.203
C2-O4  1.353
O4-C5  1.411
C5-C6  1.494
C6-C7  1.499
C7-O8  1.392
C7-C5  1.488

angle     value (degrees)
C1-C2-O3  125.9
C1-C2-O4  110.9
O3-C2-O4  123.2
C2-O4-C5  113.8
O4-C5-C6  116.3
O4-C5-C7  118.3
C6-C5-C7  60.3
C5-C6-C7  59.6
C6-C7-O8  116.9
C6-C7-C5  60.0
O8-C7-C5  118.5

### CC(=O)N[C@@H]1CC[C@@H](CN)C[C@@H]1Cl

bond      length (Å)
C1-C2     1.508
C2=O3     1.220
C2-N4     1.359
N4-C5     1.446
C5-C6     1.525
C6-C7     1.524
C7-C8     1.526
C8-C9     1.521
C9-N10    1.462
C8-C11    1.525
C11-C12   1.518
C12-Cl13  1.813
C12-C5    1.521

angle       value (degrees)
C1-C2-O3    122.0
C1-C2-N4    115.6
O3-C2-N4    122.3
C2-N4-C5    121.2
N4-C5-C6    112.6
N4-C5-C12   110.8
C6-C5-C12   112.2
C5-C6-C7    110.9
C6-C7-C8    111.5
C7-C8-C9    111.0
C7-C8-C11   110.1
C9-C8-C11   111.2
C8-C9-N10   110.9
C8-C11-C12  112.9

### CC(=O)N[C@@H]1CC[C@H](CN)C[C@@H]1Cl

bond      length (Å)
C1-C2     1.509
C2=O3     1.219
C2-N4     1.361
N4-C5     1.453
C5-C6     1.532
C6-C7     1.523
C7-C8     1.526
C8-C9     1.525
C9-N10    1.463
C8-C11    1.529
C11-C12   1.518
C12-Cl13  1.801
C12-C5    1.522

angle       value (degrees)
C1-C2-O3    122.1
C1-C2-N4    115.7
O3-C2-N4    122.2
C2-N4-C5    120.5
N4-C5-C6    111.5
N4-C5-C12   110.2
C6-C5-C12   108.4
C5-C6-C7    111.7
C6-C7-C8    111.4
C7-C8-C9    112.2
C7-C8-C11   110.3
C9-C8-C11   111.2
C8-C9-N10   111.5
C8-C11-C12  110.7

### CSN1CCC(C(N)=O)CC1

bond     length (Å)
C1-S2    1.809
S2-N3    1.687
N3-C4    1.459
C4-C5    1.521
C5-C6    1.529
C6-C7    1.516
C7-N8    1.361
C7=O9    1.216
C6-C10   1.527
C10-C11  1.521
C11-N3   1.460

angle       value (degrees)
C1-S2-N3    105.2
S2-N3-C4    115.2
S2-N3-C11   115.3
C4-N3-C11   112.4
N3-C4-C5    110.2
C4-C5-C6    110.7
C5-C6-C7    109.6
C5-C6-C10   109.2
C7-C6-C10   110.4
C6-C7-N8    115.7
C6-C7-O9    122.1
N8-C7-O9    122.1
C6-C10-C11  110.7
C10-C11-N3  110.3